# Heats of reaction (computed, isolated molecules, 298.15 K, ±2 to 4 kJ/mol)

{"reaction": "CC(C)CC(O)(O)C(=O)O -> CC(C)CC(=O)C(=O)O + O (water)", "delta_h_kj_per_mol": 21.3}
{"reaction": "Nc1cc([N+](=O)[O-])c(N)s1 + O (water) -> Nc1ccc(N)s1 + O[N+](=O)[O-] (nitric acid)", "delta_h_kj_per_mol": 149.4}
{"reaction": "CC12CCCC1(C)C(NN)CNC2 + COC(=O)O -> CC12CCCC1(COC(=O)O)CNCC2NN + C (methane)", "delta_h_kj_per_mol": -19.9}
{"reaction": "O=CCNC(=O)OCS(=O)(=O)CCl + Cl (hydrogen chloride) -> CS(=O)(=O)COC(=O)NCC=O + ClCl (chlorine)", "delta_h_kj_per_mol": 88.2}
{"reaction": "O=[N+]([O-])c1ccc(SCCl)c(Cc2ccccc2)c1 + Cl (hydrogen chloride) -> CSc1ccc([N+](=O)[O-])cc1Cc1ccccc1 + ClCl (chlorine)", "delta_h_kj_per_mol": 115.1}
{"reaction": "CCOC(C)c1cc(O)c(Cl)nn1 + Cl (hydrogen chloride) -> CCOC(C)c1cc(O)cnn1 + ClCl (chlorine)", "delta_h_kj_per_mol": 134.5}
{"reaction": "FC(Cl)c1cc(-c2ccc(Cl)cc2)[nH]n1 + Cl (hydrogen chloride) -> FCc1cc(-c2ccc(Cl)cc2)[nH]n1 + ClCl (chlorine)", "delta_h_kj_per_mol": 125.8}
{"reaction": "Fc1ccc2ccc(C3CC3)nc2c1Cl + Cl (hydrogen chloride) -> Fc1ccc2ccc(C3CC3)nc2c1 + ClCl (chlorine)", "delta_h_kj_per_mol": 106.4}
{"reaction": "CC=CN(C)C + O (water) -> CC(O)CN(C)C", "delta_h_kj_per_mol": -37.5}
{"reaction": "C#Cc1ccc(C)cc1 ((4-methylphenyl)acetylene) + CCCO (1-propanol) -> Cc1ccc(C#CCCO)cc1 + C (methane)", "delta_h_kj_per_mol": -33.4}
{"reaction": "NCc1ccc(Cl)c(-c2ccco2)c1 + Cl (hydrogen chloride) -> NCc1cccc(-c2ccco2)c1 + ClCl (chlorine)", "delta_h_kj_per_mol": 115.4}